Calculated electron affinities of radicals (isolated molecules, 298.15 K, ±1.6 kJ/mol)

radical: anion | electron affinity (kJ/mol)
C=CO[O]: C=CO[O-] | 170.9
C=C[S]: C=C[S-] | 208.4
C=CP([O])(=O)O: C=CP(=O)([O-])O | 411.2